**Conformers (calculated, gas phase, atoms numbered as in the SMILES, hydrogens last, ±0.4 kJ/mol)**

**CC(C)(CBr)[C@H]1CCCc2nc3ccccc3cc21**

conformer	shape	energy above the lowest (kJ/mol)
1	C1-C2-C4-Br5 178°; C1-C2-C6-C7 -71°	0.00
2	C1-C2-C4-Br5 -62°; C1-C2-C6-C7 161°	7.12
3	C1-C2-C4-Br5 59°; C1-C2-C6-C7 52°	8.23
4	C1-C2-C4-Br5 57°; C1-C2-C6-C7 157°	12.48
5	C1-C2-C4-Br5 62°; C1-C2-C6-C7 -179°	15.69

**CC(C)(CBr)O/N=C(/OC(F)(F)F)c1nc(F)no1**

conformer	shape	energy above the lowest (kJ/mol)
1	C1-C2-C4-Br5 60°; C1-C2-O6-N7 -178°; C2-O6-N7-C8 173°; N7-C8-O9-C10 -1°; C8-O9-C10-F11 -61°	0.00
2	C1-C2-C4-Br5 -175°; C1-C2-O6-N7 64°; C2-O6-N7-C8 175°; N7-C8-O9-C10 2°; C8-O9-C10-F11 -63°	0.62
3	C1-C2-C4-Br5 64°; C1-C2-O6-N7 59°; C2-O6-N7-C8 -176°; N7-C8-O9-C10 2°; C8-O9-C10-F11 179°	2.21
4	C1-C2-C4-Br5 -65°; C1-C2-O6-N7 62°; C2-O6-N7-C8 180°; N7-C8-O9-C10 1°; C8-O9-C10-F11 180°	4.19

**CC(C)(CBr)O/N=C(\OC(F)(F)F)c1nc(F)no1**

conformer	shape	energy above the lowest (kJ/mol)
1	C1-C2-C4-Br5 -176°; C1-C2-O6-N7 64°; C2-O6-N7-C8 179°; N7-C8-O9-C10 -95°; C8-O9-C10-F11 -54°	0.00
2	C1-C2-C4-Br5 -175°; C1-C2-O6-N7 64°; C2-O6-N7-C8 178°; N7-C8-O9-C10 94°; C8-O9-C10-F11 60°	0.13
3	C1-C2-C4-Br5 -65°; C1-C2-O6-N7 177°; C2-O6-N7-C8 179°; N7-C8-O9-C10 -95°; C8-O9-C10-F11 -178°	1.57
4	C1-C2-C4-Br5 -175°; C1-C2-O6-N7 64°; C2-O6-N7-C8 179°; N7-C8-O9-C10 64°; C8-O9-C10-F11 135°	3.06
5	C1-C2-C4-Br5 -63°; C1-C2-O6-N7 64°; C2-O6-N7-C8 -180°; N7-C8-O9-C10 -95°; C8-O9-C10-F11 -57°	3.61

**CC(C)(CBr)c1ccc2ncccc2c1**

conformer	shape	energy above the lowest (kJ/mol)
1	C1-C2-C4-Br5 64°; C1-C2-C6-C7 180°	0.00
2	C1-C2-C4-Br5 60°; C1-C2-C6-C7 -133°	3.35
3	C1-C2-C4-Br5 64°; C1-C2-C6-C7 2°	3.85
4	C1-C2-C4-Br5 60°; C1-C2-C6-C7 -60°	4.95
5	C1-C2-C4-Br5 -61°; C1-C2-C6-C7 -120°	9.21

**CC(C)(CBr)c1cccnn1**

conformer	shape	energy above the lowest (kJ/mol)
1	C1-C2-C4-Br5 -62°; C1-C2-C6-C7 2°	0.00
2	C1-C2-C4-Br5 62°; C1-C2-C6-C7 -121°	4.07
3	C1-C2-C4-Br5 61°; C1-C2-C6-C7 -60°	5.65
4	C1-C2-C4-Br5 -66°; C1-C2-C6-C7 167°	7.56

**CC(C)(CBr)c1ccnn1C(=O)O[C@H]1CC[C@H]2CNC[C@H]2C1**

conformer	shape	energy above the lowest (kJ/mol)
1	C1-C2-C4-Br5 -173°; C1-C2-C6-C7 -111°; N9-N10-C11-O12 165°; N10-C11-O13-C14 171°; C11-O13-C14-C15 163°; O13 on C14 axial; C18 on C17 equatorial; C20 on C21 axial	0.00
2	C1-C2-C4-Br5 58°; C1-C2-C6-C7 -125°; N9-N10-C11-O12 -158°; N10-C11-O13-C14 -167°; C11-O13-C14-C15 72°; O13 on C14 axial; C18 on C17 equatorial; C20 on C21 axial	1.98
3	C1-C2-C4-Br5 -62°; C1-C2-C6-C7 -5°; N9-N10-C11-O12 -166°; N10-C11-O13-C14 -176°; C11-O13-C14-C15 81°; O13 on C14 equatorial; C18 on C17 axial; C20 on C21 equatorial	8.20
4	C1-C2-C4-Br5 70°; C1-C2-C6-C7 5°; N9-N10-C11-O12 171°; N10-C11-O13-C14 -179°; C11-O13-C14-C15 80°	13.31
5	C1-C2-C4-Br5 -175°; C1-C2-C6-C7 -116°; N9-N10-C11-O12 180°; N10-C11-O13-C14 -180°; C11-O13-C14-C15 158°	14.71